Distorted molecules, calculated positions (Å) and forces (eV/Å, ±0.009). Atoms in the order of the SMILES, hydrogens last

# N#CN(Br)C(=O)O

Energy above the relaxed shape: 0.920 eV

{"atoms": ["N", "C", "N", "Br", "C", "O", "O", "H"],
 "positions": [[-2.393, -0.98, -0.594], [-1.153, -0.681, -0.586], [0.041, -0.413, -0.607], [1.071, -1.142, -1.953], [0.674, 0.398, 0.337], [1.839, 0.656, 0.314], [-0.224, 0.817, 1.233], [0.256, 1.372, 1.858]],
 "forces": [[7.993, 1.922, 0.051], [-15.001, -3.548, -0.009], [6.101, 1.444, 0.01], [0.394, -0.112, -0.292], [0.446, 0.33, 0.318], [-0.002, -0.003, 0.001], [0.053, -0.048, -0.095], [0.017, 0.015, 0.016]]}

# NCC[C@H](CC=O)[N+](=O)[O-]

Energy above the relaxed shape: 4.975 eV

{"atoms": ["N", "C", "C", "C", "C", "C", "O", "N", "O", "O", "H", "H", "H", "H", "H", "H", "H", "H", "H", "H"],
 "positions": [[0.772, 1.121, -2.204], [0.691, -0.344, -1.979], [0.942, -0.59, -0.439], [-0.113, 0.008, 0.435], [0.273, -0.074, 1.831], [-0.816, 0.517, 2.877], [-1.553, 1.229, 2.532], [-1.364, -0.303, -0.132], [-2.01, 0.275, -0.912], [-1.844, -1.335, 0.438], [0.818, 1.413, -3.175], [-0.326, 1.501, -1.992], [1.557, -0.904, -2.522], [-0.278, -0.847, -2.331], [0.939, -1.685, -0.188], [2.001, -0.222, -0.333], [-0.102, 1.289, 0.17], [1.166, -0.05, 2.147], [0.201, -1.439, 2.131], [-0.481, 0.35, 3.863]],
 "forces": [[-4.359, 1.013, 0.831], [0.684, -1.471, -0.55], [1.146, -1.245, -2.129], [3.955, 7.656, -2.566], [-9.743, -6.297, 1.762], [12.393, -8.164, 0.918], [-10.946, 9.138, -4.103], [-2.975, -5.577, 5.189], [-0.501, 2.918, -2.965], [0.676, 0.423, -0.665], [0.359, -0.647, -0.181], [3.83, -1.226, -0.454], [-1.474, 1.169, 0.774], [1.264, 0.771, 0.42], [0.098, 0.747, -0.532], [-1.295, -0.005, 0.709], [0.221, -3.305, 0.707], [6.947, 1.342, 1.499], [-0.159, 3.448, -0.762], [-0.12, -0.687, 2.094]]}